Computed electron affinities of radicals (gas phase, 298.15 K, ±2 kJ/mol):

| radical | anion | electron affinity (kJ/mol) |
| --- | --- | --- |
| Cc1cccc(NC(=O)[CH]C(N)=O)c1 | Cc1cccc(NC(=O)[CH-]C(N)=O)c1 | 276.4 |
| Cc1cccc([N]C(=O)CC(N)=O)c1 | Cc1cccc([N-]C(=O)CC(N)=O)c1 | 301.6 |
| Cc1cccc(NC(=O)CC([NH])=O)c1 | Cc1cccc(NC(=O)CC([NH-])=O)c1 | 359.5 |